## Bonds broken and formed, calculated (isolated molecules, 298.15 K, bond dissociation enthalpies in kcal/mol, machine-learned potential, ±0.6 kcal/mol)

CC(=O)C1CCC(c2ccccc2)CC1 + bromine (BrBr) → bromobenzene (Brc1ccccc1) + CC(=O)C1CCC(Br)CC1: ΔH -6.2 kcal/mol
  broken: C-C in CC(=O)C1CCC(c2ccccc2)CC1 102.1, Br-Br in bromine (BrBr) 46.0
  formed: C-Br in bromobenzene (Brc1ccccc1) 82.1, C-Br in CC(=O)C1CCC(Br)CC1 72.2

(2-oxopropyl)cyclohexane (CC(=O)CC1CCCCC1) + hydrogen chloride (Cl) → chloromethylcyclohexane (ClCC1CCCCC1) + acetaldehyde (CC=O): ΔH 12.4 kcal/mol
  broken: C-C in (2-oxopropyl)cyclohexane (CC(=O)CC1CCCCC1) 83.9, Cl-H in hydrogen chloride (Cl) 103.0
  formed: C-Cl in chloromethylcyclohexane (ClCC1CCCCC1) 85.4, C-H in acetaldehyde (CC=O) 89.1

CC(=O)NC1CCC(C(C)(C)C)CC1 + methane (C) → ethane (CC) + CC(=O)NC1CCC(C(C)C)CC1: ΔH 3.9 kcal/mol
  broken: C-C in CC(=O)NC1CCC(C(C)(C)C)CC1 85.6, C-H in methane (C) 104.7
  formed: C-C in ethane (CC) 90.0, C-H in CC(=O)NC1CCC(C(C)C)CC1 96.4